Enthalpies of isomers, calculated (gas phase, 298.15 K):

C8H15F3N2O2 (±0.03 eV):

isomer: ΔH relative to the lowest isomer listed (eV)
CC(C)(C)[C@@H](N)C(=O)NCOC(F)(F)F: 0.000
CN[C@@H]1C[C@@H](OC(F)(F)F)[C@H](CO)CN1: 1.016
COC[C@@H](C(=O)NCN(C)C)C(F)(F)F: 1.226

C9H12FNOS (±0.01 eV):

C[S@@](=O)C[C@H](N)c1ccc(F)cc1: 0.000
C[S@@](=O)C[C@@H](N)c1ccc(F)cc1: 0.015